# Isomers, computed (isolated molecules, 298.15 K)

## C8H11BrN2O2 (±2 kJ/mol)

isomer: relative enthalpy (kJ/mol)
- OCC[C@@H]1c2ocnc2CN[C@H]1Br: 0
- OCCc1ccnnc1[C@@H](Br)CO: 74

## C7H12N2O2 (±0.9 kJ/mol)

- C=CC(=C)[C@@H]1CN[C@@H](NO)O1: 0
- C=CC(=C)[C@@H]1CN[C@H](NO)O1: 5

## C19H25ClN2 (±1.3 kJ/mol)

- C=C[C@@H]1CC[C@@H]2NCCC[C@@H](/C=N/c3ccc(Cl)cc3)[C@H]2C1: 0
- C=C[C@@H]1CC[C@@H]2NCCC[C@H](/C=N/c3ccc(Cl)cc3)[C@H]2C1: 1
- C=C[C@@H]1CC[C@@H]2NCCC[C@H](/C=N/c3ccc(Cl)cc3)[C@@H]2C1: 1
- C=C[C@@H]1CC[C@@H]2NCCC[C@H](/C=N\c3ccc(Cl)cc3)[C@H]2C1: 4

## C5H8OS (±0.7 kJ/mol)

- CS/C=C\CC=O: 0
- CS/C=C/CC=O: 5